Conformers, computed (gas phase, atoms numbered as in the SMILES, hydrogens last, ±0.1 kcal/mol)

**OB(O)[C@H]1CO[C@@H]2CC[C@H]21**

| conformer | shape | ΔE (kcal/mol) |
| --- | --- | --- |
| 1 | H11-O1-B2-O3 -1°; O1-B2-O3-H12 -178°; O1-B2-C4-C5 21° | 0.00 |
| 2 | H11-O1-B2-O3 0°; O1-B2-O3-H12 -1°; O1-B2-C4-C5 -31° | 3.20 |
| 3 | H11-O1-B2-O3 0°; O1-B2-O3-H12 1°; O1-B2-C4-C5 56° | 3.42 |
| 4 | H11-O1-B2-O3 -1°; O1-B2-O3-H12 1°; O1-B2-C4-C5 -91° | 3.46 |

**OB(O)[C@H]1CO[C@@H]2CC[C@@H]21**

| conformer | shape | ΔE (kcal/mol) |
| --- | --- | --- |
| 1 | H11-O1-B2-O3 0°; O1-B2-O3-H12 180°; O1-B2-C4-C5 145°; hydrogen bond O3-H···O6 2.05 Å | 0.00 |
| 2 | H11-O1-B2-O3 179°; O1-B2-O3-H12 179°; O1-B2-C4-C5 -36°; hydrogen bond O1-H···O6 2.06 Å | 2.51 |
| 3 | H11-O1-B2-O3 0°; O1-B2-O3-H12 -180°; O1-B2-C4-C5 -54° | 4.91 |
| 4 | H11-O1-B2-O3 1°; O1-B2-O3-H12 0°; O1-B2-C4-C5 48° | 5.71 |
| 5 | H11-O1-B2-O3 -1°; O1-B2-O3-H12 0°; O1-B2-C4-C5 -67° | 7.65 |

**COC/N=C/C=C\C(F)F**

| conformer | shape | ΔE (kcal/mol) |
| --- | --- | --- |
| 1 | C1-O2-C3-N4 -178°; O2-C3-N4-C5 1°; N4-C5-C6-C7 -179°; C6-C7-C8-F9 122° | 0.00 |
| 2 | C1-O2-C3-N4 -179°; O2-C3-N4-C5 0°; N4-C5-C6-C7 -22°; C6-C7-C8-F9 -134° | 1.74 |
| 3 | C1-O2-C3-N4 -68°; O2-C3-N4-C5 -134°; N4-C5-C6-C7 178°; C6-C7-C8-F9 -27° | 2.30 |
| 4 | C1-O2-C3-N4 69°; O2-C3-N4-C5 134°; N4-C5-C6-C7 -178°; C6-C7-C8-F9 -60° | 2.61 |

**COC/N=C\C=C\C(F)F**

| conformer | shape | ΔE (kcal/mol) |
| --- | --- | --- |
| 1 | C1-O2-C3-N4 66°; O2-C3-N4-C5 173°; N4-C5-C6-C7 179°; C6-C7-C8-F9 -126° | 0.00 |
| 2 | C1-O2-C3-N4 -70°; O2-C3-N4-C5 -59°; N4-C5-C6-C7 -178°; C6-C7-C8-F9 -128° | 0.78 |
| 3 | C1-O2-C3-N4 -170°; O2-C3-N4-C5 -52°; N4-C5-C6-C7 -174°; C6-C7-C8-F9 125° | 1.47 |
| 4 | C1-O2-C3-N4 -173°; O2-C3-N4-C5 -57°; N4-C5-C6-C7 -177°; C6-C7-C8-F9 -126° | 1.85 |
| 5 | C1-O2-C3-N4 179°; O2-C3-N4-C5 179°; N4-C5-C6-C7 178°; C6-C7-C8-F9 6° | 1.96 |

**C=C(C)[C@H](Br)C[S@@](C)=O**

| conformer | shape | ΔE (kcal/mol) |
| --- | --- | --- |
| 1 | C1-C2-C4-Br5 -114°; C2-C4-C6-S7 -62°; C4-C6-S7-C8 -171° | 0.00 |
| 2 | C1-C2-C4-Br5 107°; C2-C4-C6-S7 -67°; C4-C6-S7-C8 -164° | 1.01 |
| 3 | C1-C2-C4-Br5 -116°; C2-C4-C6-S7 -142°; C4-C6-S7-C8 -69° | 1.72 |
| 4 | C1-C2-C4-Br5 -118°; C2-C4-C6-S7 -73°; C4-C6-S7-C8 90° | 2.15 |
| 5 | C1-C2-C4-Br5 -111°; C2-C4-C6-S7 176°; C4-C6-S7-C8 55° | 2.18 |

**O=C(Br)C(=O)c1ccccc1**

| conformer | shape | ΔE (kcal/mol) |
| --- | --- | --- |
| 1 | O1-C2-C4-O5 -120°; C2-C4-C6-C7 5° | 0.00 |
| 2 | O1-C2-C4-O5 179°; C2-C4-C6-C7 180° | 1.32 |